**Bonds broken and formed, computed (isolated molecules, 298.15 K, bond dissociation enthalpies in kJ/mol, ±2 kJ/mol)**

CCc1ccc(C(F)F)o1 + hydrogen fluoride (F) -> fluoroform (FC(F)F) + 2-ethylfuran (CCc1ccco1)
Broken: C-C in CCc1ccc(C(F)F)o1 470, F-H in hydrogen fluoride (F) 570
Formed: C-F in fluoroform (FC(F)F) 534, C-H in 2-ethylfuran (CCc1ccco1) 500
ΔH = 1040 - 1034 = 6 kJ/mol

CCC(Br)C=O + water (O) -> O=CC(Br)CCO + hydrogen ([H][H])
Broken: C-H in CCC(Br)C=O 426, O-H in water (O) 496
Formed: C-O in O=CC(Br)CCO 399, H-H in hydrogen ([H][H]) 435
ΔH = 922 - 834 = 88 kJ/mol